## Tautomers, calculated (isolated molecules, 298.15 K, ±2 kJ/mol)

tautomer A	tautomer B	ΔH (A to B) (kJ/mol)	ΔG (A to B) (kJ/mol)	B at equilibrium (%)
NC(=O)CNC(=O)C(N)[N+](=O)[O-]	NC(=O)CNC(=O)C(N)=[N+]([O-])O	20.0	18.8	<1
NC(=O)CNC(=O)C(N)[N+](=O)[O-]	NC(=O)CN=C(O)C(N)[N+](=O)[O-]	50.4	52.0	<1
NC(=O)CNC(=O)C(N)[N+](=O)[O-]	N=C(C(O)NCC(N)=O)[N+](=O)[O-]	112.2	110.9	<1
NC(=O)CNC(=O)C(N)[N+](=O)[O-]	NC(O)=CNC(=O)C(N)[N+](=O)[O-]	85.0	88.0	<1